**Computed electron affinities of radicals (gas phase, 298.15 K, ±0.4 kcal/mol)**

radical,anion,electron affinity (kcal/mol)
C1C[N]CCSC1,C1C[N-]CCSC1,24.4